# Molecules in contact, computed (gas phase, best geometry found, against the relaxed molecules far apart, ±0.1 kcal/mol)

| pair | binding energy (kcal/mol) | closest contact |
| --- | --- | --- |
| methylamine (CN) with nitrogen (N#N) | 1.0 | H···N 3.09 Å |
| ethylene (C=C) with tetrahydrofuran (C1CCOC1) | 2.7 | H···O 2.48 Å |
| CC(=S)P(C)C with furan (c1ccoc1) | 4.0 | H···O 2.68 Å |
| C=CC(=S)CBr with benzene (c1ccccc1) | 4.3 | H···C 2.69 Å |
| [SiH3][C@@H]1CO1 with tetrahydrofuran (C1CCOC1) | 4.8 | H···H 2.53 Å |
| O=C(CO)CF with bromomethane (CBr) | 4.8 | O···H 2.65 Å |
| CC=C=CC#N with toluene (Cc1ccccc1) | 5.4 | H···C 2.85 Å |
| hydrogen sulfide (S) with urea (NC(N)=O) | 5.6 | H···O 2.11 Å |
| C[C@@H](O)C(N)=O with toluene (Cc1ccccc1) | 6.7 | H···H 2.43 Å |
| ammonium ([NH4+]) with chlorine (ClCl) | 7.4 | H···Cl 2.28 Å |
| C[S@@](=O)C1CC1 with hydrogen chloride (Cl) | 9.4 | O···H 1.65 Å |
| methylammonium (C[NH3+]) with 2-hydroxypyridine (Oc1ccccn1) | 28.1 | H···N 1.68 Å |